Bonds broken and formed, calculated (isolated molecules, 298.15 K, bond dissociation enthalpies in kJ/mol, from a machine-learned potential, ±2 kJ/mol):

FN1CCN(C2CC2)CC1 + hydrogen fluoride, F -> FN1CCN(F)CC1 + cyclopropane, C1CC1: ΔH 204 kJ/mol
  broken: N-C in FN1CCN(C2CC2)CC1 385, F-H in hydrogen fluoride, F 570
  formed: N-F in FN1CCN(F)CC1 296, C-H in cyclopropane, C1CC1 455

FN1CCN(F)CC1 + methane, C -> CN1CCN(F)CC1 + hydrogen fluoride, F: ΔH -170 kJ/mol
  broken: N-F in FN1CCN(F)CC1 296, C-H in methane, C 438
  formed: N-C in CN1CCN(F)CC1 334, F-H in hydrogen fluoride, F 570

FN1CCN(S)CC1 + methane, C -> fluoromethane, CF + SN1CCNCC1: ΔH -114 kJ/mol
  broken: F-N in FN1CCN(S)CC1 300, C-H in methane, C 438
  formed: F-C in fluoromethane, CF 461, N-H in SN1CCNCC1 391

FN1CCN(c2ccccc2)CC1 + chlorine, ClCl -> hydrogen chloride, Cl + FN1CCN(c2ccccc2Cl)CC1: ΔH -119 kJ/mol
  broken: H-C in FN1CCN(c2ccccc2)CC1 466, Cl-Cl in chlorine, ClCl 242
  formed: H-Cl in hydrogen chloride, Cl 431, C-Cl in FN1CCN(c2ccccc2Cl)CC1 396